Electron affinities of radicals, calculated (isolated molecules, 298.15 K, ±2 kJ/mol)

radical: anion | electron affinity (kJ/mol)
CN(C)c1cc(C[O])ccc1CN: CN(C)c1cc(C[O-])ccc1CN | 218.5
CN(C)c1cc(CO)ccc1C[NH]: CN(C)c1cc(CO)ccc1C[NH-] | 118.1
O=C1OC(F)C[C]1Br: O=C1OC(F)C[C-]1Br | 227.8
[CH2]C(=O)NC(N)C(=O)NCC(C)(C)C: [CH2-]C(=O)NC(N)C(=O)NCC(C)(C)C | 204.9
CC(=O)[N]C(N)C(=O)NCC(C)(C)C: CC(=O)[N-]C(N)C(=O)NCC(C)(C)C | 327.8
CC(=O)N[C](N)C(=O)NCC(C)(C)C: CC(=O)N[C-](N)C(=O)NCC(C)(C)C | 120.6
CC(=O)NC([NH])C(=O)NCC(C)(C)C: CC(=O)NC([NH-])C(=O)NCC(C)(C)C | 190.4
CC(=O)NC(N)C(=O)[N]CC(C)(C)C: CC(=O)NC(N)C(=O)[N-]CC(C)(C)C | 309.1
[CH2]C(=O)c1cnc(OC(C)=O)nc1: [CH2-]C(=O)c1cnc(OC(C)=O)nc1 | 252.5
[CH2]C(=O)NCOCCl: [CH2-]C(=O)NCOCCl | 194.4
CC(=O)[N]COCCl: CC(=O)[N-]COCCl | 307.4